Tautomeric equilibria, calculated (gas phase, 298.15 K, machine-learned potential, ±1.5 kJ/mol)

tautomer A: tautomer B; ΔH (A to B) (kJ/mol); ΔG (A to B) (kJ/mol); B at equilibrium (%)
- N=C(CCN)C1CO1: NCC=C(N)C1CO1; 14.9; 13.5; <1
- N=C(CCN)C1CO1: NCCC(N)=C1CO1; 60.2; 58.6; <1